# Heats of reaction (calculated, gas phase, 298.15 K, from a machine-learned potential, ±0.03 eV)

| reaction | type | ΔH (eV) | Gibbs energy of reaction (eV) |
| --- | --- | --- | --- |
| C=CCC(CC(=C)C)C(=O)O + water, O = C=CCC(CC(C)CO)C(=O)O | addition of water to the C=C bond | -0.268 | 0.229 |
| C=CCC(CC=O)C(=O)O + hydrogen bromide, Br = O=CCC(CCCBr)C(=O)O | addition of hydrogen bromide to the C=C bond | -0.714 | -0.253 |